Conformers, computed (gas phase, atoms numbered as in the SMILES, hydrogens last, from a machine-learned potential, ±0.4 kJ/mol):

CC(=O)OCNc1cccc(C)c1

| conformer | shape | ΔE (kJ/mol) |
| --- | --- | --- |
| 1 | C1-C2-O4-C5 178°; C2-O4-C5-N6 -69°; O4-C5-N6-C7 -64°; C5-N6-C7-C8 -12° | 0.00 |
| 2 | C1-C2-O4-C5 178°; C2-O4-C5-N6 -69°; O4-C5-N6-C7 -63°; C5-N6-C7-C8 170° | 0.01 |
| 3 | C1-C2-O4-C5 177°; C2-O4-C5-N6 -68°; O4-C5-N6-C7 -62°; C5-N6-C7-C8 -17° | 0.14 |
| 4 | C1-C2-O4-C5 -178°; C2-O4-C5-N6 172°; O4-C5-N6-C7 -67°; C5-N6-C7-C8 169° | 9.40 |
| 5 | C1-C2-O4-C5 179°; C2-O4-C5-N6 -173°; O4-C5-N6-C7 66°; C5-N6-C7-C8 15° | 9.56 |

CC(=O)OCNc1cccc(CN)c1

| conformer | shape | ΔE (kJ/mol) |
| --- | --- | --- |
| 1 | C1-C2-O4-C5 178°; C2-O4-C5-N6 -69°; O4-C5-N6-C7 -64°; C5-N6-C7-C8 -11°; C10-C11-C12-N13 -86° | 0.00 |
| 2 | C1-C2-O4-C5 178°; C2-O4-C5-N6 -69°; O4-C5-N6-C7 -64°; C5-N6-C7-C8 -13°; C10-C11-C12-N13 84° | 0.10 |
| 3 | C1-C2-O4-C5 178°; C2-O4-C5-N6 -70°; O4-C5-N6-C7 -63°; C5-N6-C7-C8 172°; C10-C11-C12-N13 38° | 1.33 |
| 4 | C1-C2-O4-C5 -179°; C2-O4-C5-N6 171°; O4-C5-N6-C7 -67°; C5-N6-C7-C8 -14°; C10-C11-C12-N13 144° | 8.84 |
| 5 | C1-C2-O4-C5 -178°; C2-O4-C5-N6 172°; O4-C5-N6-C7 -67°; C5-N6-C7-C8 -13°; C10-C11-C12-N13 -147° | 8.84 |

CC(=O)Oc1cccc(NCBr)c1

| conformer | shape | ΔE (kJ/mol) |
| --- | --- | --- |
| 1 | C1-C2-O4-C5 179°; C2-O4-C5-C6 127°; C8-C9-N10-C11 173°; C9-N10-C11-Br12 -70° | 0.00 |
| 2 | C1-C2-O4-C5 -179°; C2-O4-C5-C6 65°; C8-C9-N10-C11 172°; C9-N10-C11-Br12 -69° | 1.70 |
| 3 | C1-C2-O4-C5 179°; C2-O4-C5-C6 -73°; C8-C9-N10-C11 -173°; C9-N10-C11-Br12 70° | 1.72 |
| 4 | C1-C2-O4-C5 178°; C2-O4-C5-C6 -62°; C8-C9-N10-C11 -9°; C9-N10-C11-Br12 -69° | 2.36 |

CC(=O)Oc1cccc(NCC#N)c1

| conformer | shape | ΔE (kJ/mol) |
| --- | --- | --- |
| 1 | C1-C2-O4-C5 -179°; C2-O4-C5-C6 131°; C8-C9-N10-C11 167°; C9-N10-C11-C12 -63° | 0.00 |
| 2 | C1-C2-O4-C5 179°; C2-O4-C5-C6 -129°; C8-C9-N10-C11 16°; C9-N10-C11-C12 62° | 1.88 |
| 3 | C1-C2-O4-C5 179°; C2-O4-C5-C6 -132°; C8-C9-N10-C11 -18°; C9-N10-C11-C12 -61° | 1.96 |
| 4 | C1-C2-O4-C5 -180°; C2-O4-C5-C6 82°; C8-C9-N10-C11 165°; C9-N10-C11-C12 -62° | 2.13 |
| 5 | C1-C2-O4-C5 -177°; C2-O4-C5-C6 -126°; C8-C9-N10-C11 160°; C9-N10-C11-C12 84° | 3.21 |

CC(=O)Oc1cccc(NCC(F)(F)F)c1

| conformer | shape | ΔE (kJ/mol) |
| --- | --- | --- |
| 1 | C1-C2-O4-C5 -178°; C2-O4-C5-C6 -127°; C8-C9-N10-C11 154°; C9-N10-C11-C12 106°; N10-C11-C12-F13 -60° | 0.00 |
| 2 | C1-C2-O4-C5 179°; C2-O4-C5-C6 -124°; C8-C9-N10-C11 26°; C9-N10-C11-C12 -105°; N10-C11-C12-F13 180° | 1.67 |
| 3 | C1-C2-O4-C5 179°; C2-O4-C5-C6 125°; C8-C9-N10-C11 -166°; C9-N10-C11-C12 -179°; N10-C11-C12-F13 -175° | 1.81 |
| 4 | C1-C2-O4-C5 -179°; C2-O4-C5-C6 129°; C8-C9-N10-C11 -18°; C9-N10-C11-C12 -79°; N10-C11-C12-F13 -176° | 2.55 |
| 5 | C1-C2-O4-C5 179°; C2-O4-C5-C6 -123°; C8-C9-N10-C11 16°; C9-N10-C11-C12 -177°; N10-C11-C12-F13 65° | 2.60 |

CC(=O)Oc1cccc(NCC2CC2)c1

| conformer | shape | ΔE (kJ/mol) |
| --- | --- | --- |
| 1 | C1-C2-O4-C5 -179°; C2-O4-C5-C6 -122°; C8-C9-N10-C11 163°; C9-N10-C11-C12 -171°; N10-C11-C12-C13 81° | 0.00 |
| 2 | C1-C2-O4-C5 -179°; C2-O4-C5-C6 -123°; C8-C9-N10-C11 157°; C9-N10-C11-C12 -61°; N10-C11-C12-C13 -152° | 0.66 |
| 3 | C1-C2-O4-C5 -179°; C2-O4-C5-C6 75°; C8-C9-N10-C11 -162°; C9-N10-C11-C12 173°; N10-C11-C12-C13 -151° | 0.98 |
| 4 | C1-C2-O4-C5 -178°; C2-O4-C5-C6 125°; C8-C9-N10-C11 -25°; C9-N10-C11-C12 -65°; N10-C11-C12-C13 -82° | 3.65 |
| 5 | C1-C2-O4-C5 -180°; C2-O4-C5-C6 118°; C8-C9-N10-C11 -18°; C9-N10-C11-C12 -169°; N10-C11-C12-C13 -148° | 4.00 |